A relaxed molecule, computed positions (Å). Atoms in the order of the SMILES, hydrogens last

C/C=C/C=C/c1ccc(C)cc1:

Double bonds: C2=C3, C4=C5
Aromatic bonds: C6:C7, C6:C12, C7:C8, C8:C9, C9:C11, C11:C12

Angles: C1–C2–C3 124°, C2–C3–C4 124°, C3–C4–C5 123°, C4–C5–C6 127°, C5–C6–C7 119°, C5–C6–C12 123°, C7–C6–C12 118°, C6–C7–C8 121°, C7–C8–C9 121°, C8–C9–C10 121°, C8–C9–C11 118°, C10–C9–C11 121°, C9–C11–C12 121°, C6–C12–C11 121°

C2=C3 E: C1 and C4 on opposite sides
C4=C5 E: C3 and C6 on opposite sides

C1: at (5.461, -0.233, -1.025)
C2: at (4.040, -0.623, -0.784)
C3: at (3.046, 0.244, -0.545)
C4: at (1.673, -0.150, -0.309)
C5: at (0.684, 0.732, -0.078)
C6: at (-0.724, 0.425, 0.170)
C7: at (-1.644, 1.473, 0.267)
C8: at (-2.993, 1.231, 0.488)
C9: at (-3.475, -0.069, 0.624)
C10: at (-4.931, -0.330, 0.882)
C11: at (-2.559, -1.118, 0.534)
C12: at (-1.210, -0.881, 0.313)
H13: at (5.580, 0.849, -0.991)
H14: at (6.120, -0.673, -0.276)
H15: at (5.806, -0.585, -1.998)
H16: at (3.809, -1.683, -0.803)
H17: at (3.263, 1.307, -0.525)
H18: at (1.463, -1.214, -0.329)
H19: at (0.935, 1.788, -0.081)
H20: at (-1.293, 2.492, 0.159)
H21: at (-3.682, 2.064, 0.554)
H22: at (-5.181, -0.149, 1.928)
H23: at (-5.560, 0.323, 0.278)
H24: at (-5.192, -1.362, 0.653)
H25: at (-2.909, -2.137, 0.636)
H26: at (-0.531, -1.720, 0.256)